# Tautomers (calculated, gas phase, 298.15 K, machine-learned potential, ±0.6 kcal/mol)

tautomer A	tautomer B	ΔH (A to B) (kcal/mol)	ΔG (A to B) (kcal/mol)	B at equilibrium (%)
CS(=O)(=O)C1CCC(F)C(=CO)C1	CS(=O)(=O)C1CCC(F)C(C=O)C1	-7.0	-7.1	>99
CS(=O)(=O)C1CCC(O)CC1=C(O)O	CS(=O)(=O)C1CCC(O)CC1C(=O)O	-18.6	-19.1	>99
CS(=O)(=O)C1CCC(O)CC1=C(N)O	CS(=O)(=O)C1CCC(O)CC1C(N)=O	-21.2	-21.5	>99
CS(=O)(=O)C1CCC(O)CC1C(=N)O	CS(=O)(=O)C1CCC(O)CC1C(N)=O	-15.8	-16.0	>99
CSC1CC(C(C)(C)C)CCC1=C(C)O	CSC1CC(C(C)(C)C)CCC1C(C)=O	-11.0	-11.8	>99
C=C(O)C1CCC(C(C)(C)C)CC1SC	CSC1CC(C(C)(C)C)CCC1C(C)=O	-11.9	-13.2	>99
CSC1CC(CO)CCC1N=C(C)O	CSC1CC(CO)CCC1NC(C)=O	-15.1	-15.8	>99
C=C(O)NC1CCC(CO)CC1SC	CSC1CC(CO)CCC1NC(C)=O	-26.3	-27.2	>99
C=C(O)NC1CC(SC)CCC1=C(O)O	CSC1CCC(C(=O)O)C(NC(C)=O)C1	-47.2	-48.1	>99
CSC1CCC(C(=O)O)C(N=C(C)O)C1	CSC1CCC(C(=O)O)C(NC(C)=O)C1	-11.4	-12.3	>99
C=C(O)NC1CC(SC)CCC1C(=O)O	CSC1CCC(C(=O)O)C(NC(C)=O)C1	-26.5	-26.8	>99
CSC1CCC(=C(O)O)C(N=C(C)O)C1	CSC1CCC(C(=O)O)C(NC(C)=O)C1	-33.9	-34.2	>99
CSC1CCC(C(C)(C)C)CC1N=C(C)O	CSC1CCC(C(C)(C)C)CC1NC(C)=O	-13.7	-13.6	>99
C=C(O)NC1CC(C(C)(C)C)CCC1SC	CSC1CCC(C(C)(C)C)CC1NC(C)=O	-26.4	-27.1	>99
CSC1CCC(C(=N)O)C(CN)C1	CSC1CCC(C(N)=O)C(CN)C1	-14.8	-14.3	>99
CSC1CCC(=C(N)O)C(CN)C1	CSC1CCC(C(N)=O)C(CN)C1	-22.6	-23.0	>99